# Enthalpies of isomers (calculated, gas phase, 298.15 K)

## C7H13NO2 (±0.8 kJ/mol)

isomer,enthalpy above the lowest of these (kJ/mol)
CC(=O)[C@@H]1CCC[C@H](O)N1,2
CC(=O)[C@@H]1CCC[C@@H](O)N1,0

## C12H10ClNO (±1 kJ/mol)

isomer,enthalpy above the lowest of these (kJ/mol)
C=C[C@@H](C#N)O/C=C\c1ccc(Cl)cc1,0
C=C[C@@H](C#N)O/C=C/c1ccc(Cl)cc1,0

## C12H9F3O2 (±3 kJ/mol)

isomer,enthalpy above the lowest of these (kJ/mol)
CC(=O)OC=C=Cc1ccc(C(F)(F)F)cc1,118
COC(=O)C=C=Cc1ccc(C(F)(F)F)cc1,114
O=C/C=C/C(=O)Cc1ccc(C(F)(F)F)cc1,71
O=C(O)CC=C=Cc1ccc(C(F)(F)F)cc1,71
O=C(O)/C=C/C=C/c1ccc(C(F)(F)F)cc1,0